## Calculated bonds broken and formed (gas phase, 298.15 K, bond dissociation enthalpies in kJ/mol, from a machine-learned potential, ±2 kJ/mol)

Cc1ccc(CSCc2ccc(C#N)cc2)cc1 + N → N#Cc1ccc(CN)cc1 + Cc1ccc(CS)cc1; broken C-S in Cc1ccc(CSCc2ccc(C#N)cc2)cc1 270.0, N-H in N 448.6; formed C-N in N#Cc1ccc(CN)cc1 304.3, S-H in Cc1ccc(CS)cc1 365.8; ΔH 718.6 - 670.1 = 48.5 kJ/mol

ClCCSCBr + BrBr → BrCSCBr + ClCBr; broken C-C in ClCCSCBr 342.6, Br-Br in BrBr 192.5; formed C-Br in BrCSCBr 266.4, C-Br in ClCBr 270.5; ΔH 535.1 - 536.9 = -1.8 kJ/mol

ClCSCC1CC1 + CCl → CC(Cl)SCC1CC1 + Cl; broken C-H in ClCSCC1CC1 389.4, C-Cl in CCl 349.7; formed C-C in CC(Cl)SCC1CC1 353.2, H-Cl in Cl 431.1; ΔH 739.1 - 784.3 = -45.2 kJ/mol